## Calculated isomers (gas phase, 298.15 K, from a machine-learned potential, ±0.2 kcal/mol)

### C8H15NO3

isomer: enthalpy above the lowest of these (kcal/mol)
- COCCN(C)/C=C\CC(=O)O: 3.9
- COCCN(C)/C=C/CC(=O)O: 0.0

### C8H10N2OS

- C[S@](=O)[N@@]1C[C@@H]1c1ccncc1: 0.2
- C[S@](=O)[N@]1C[C@H]1c1ccncc1: 0.0
- C[S@](=O)[N@@]1C[C@H]1c1ccncc1: 4.7
- C[S@](=O)[N@]1C[C@@H]1c1ccncc1: 6.4

### C4H6N2O2

- C#CCN(N)C(=O)O: 52.6
- CC#CN(N)C(=O)O: 55.4
- Nc1cc(CO)on1: 41.5
- OCc1cc(O)[nH]n1: 25.5
- CN(CC#N)C(=O)O: 0.7
- NC(=O)[C@H]1CC(=O)N1: 0.0
- CCN(C#N)C(=O)O: 2.8
- C#CN(CN)C(=O)O: 36.9

### C7H13ClO

- CC[C@H](Cl)CCC(C)=O: 0.0
- OC[C@H](CCl)C1CCC1: 26.8

### C8H15FN2O

- N[C@H]1C[C@@H](F)CCN[C@H]1CC=O: 0.1
- N[C@H]1C[C@H](F)CCN[C@@H]1CC=O: 0.0
- N[C@H]1C[C@H](F)CCN[C@H]1CC=O: 1.3
- N[C@H]1C[C@@H](F)CCN[C@@H]1CC=O: 1.3

### C13H25N2O2P

- CP(C)[C@H]1CCCCC[C@H]1C(=O)N[C@@H]1NCCO1: 2.4
- CP(C)[C@H]1CCCCC[C@@H]1C(=O)N[C@@H]1NCCO1: 0.0
- CP(C)[C@H]1CCCCC[C@@H]1C(=O)N[C@H]1NCCO1: 0.9
- CP(C)[C@H]1CCCCC[C@H]1C(=O)N[C@H]1NCCO1: 2.4

### C9H17BO2

- C=CC[C@@H]1CC[C@@H](B(O)O)CC1: 0.0
- C=CC[C@@H]1CC[C@H](B(O)O)CC1: 5.3

### C16H30N2O2Si

- C#C[C@H]1C[C@H](C(C)=O)C[C@@H](N(O)[Si](C)(C)C)C[C@H]1N(C)C: 0.0
- C#C[C@H]1C[C@@H](C(C)=O)C[C@H](N(O)[Si](C)(C)C)C[C@@H]1N(C)C: 0.6
- C#C[C@H]1C[C@@H](C(C)=O)C[C@H](N(O)[Si](C)(C)C)C[C@H]1N(C)C: 0.6
- C#C[C@H]1C[C@H](C(C)=O)C[C@H](N(O)[Si](C)(C)C)C[C@@H]1N(C)C: 2.1